## Conformers of NS(=O)(=O)C#Cc1nnc2cnc(O)cc2c1F, calculated (isolated molecules, atoms numbered as in the SMILES, hydrogens last, machine-learned potential, ±0.1 kcal/mol)

| conformer | shape | energy above the lowest (kcal/mol) |
| --- | --- | --- |
| 1 | H19-N1-S2-O3 179°; N12-C13-O14-H22 0° | 0.00 |
| 2 | H19-N1-S2-O3 -45°; N12-C13-O14-H22 0° | 0.71 |
| 3 | H19-N1-S2-O3 0°; N12-C13-O14-H22 0° | 0.84 |
| 4 | H19-N1-S2-O3 -1°; N12-C13-O14-H22 0° | 1.20 |
| 5 | H19-N1-S2-O3 180°; N12-C13-O14-H22 180° | 4.41 |